Calculated isomers (isolated molecules, 298.15 K)

C14H25N2O4PS2 (±0.3 kcal/mol)

isomer,ΔH relative to the lowest isomer listed (kcal/mol)
CN(C)[C@H]1CS[C@H]2S[C@H](COP(C)C)O[C@]21C(=O)[C@@H]1COCN1,0.0
CN(C)[C@H]1CS[C@H]2S[C@@H](COP(C)C)O[C@]21C(=O)[C@H]1COCN1,0.0
CN(C)[C@H]1CS[C@H]2S[C@@H](COP(C)C)O[C@]21C(=O)[C@@H]1COCN1,0.7
CN(C)[C@H]1CS[C@H]2S[C@H](COP(C)C)O[C@@]21C(=O)[C@@H]1COCN1,16.6

C15H20FN3O (±0.3 kcal/mol)

isomer,ΔH relative to the lowest isomer listed (kcal/mol)
CN(C)[C@H]1CCC[C@@H](F)[C@@H]1OCc1ccc(C#N)nc1,0.0
CN(C)[C@H]1CCC[C@@H](F)[C@H]1OCc1ccc(C#N)nc1,0.7
CN(C)[C@H]1CCC[C@H](F)[C@@H]1OCc1ccc(C#N)nc1,0.9
CN(C)[C@H]1CCC[C@H](F)[C@H]1OCc1ccc(C#N)nc1,1.9

C13H20Si (±0.2 kcal/mol)

isomer,ΔH relative to the lowest isomer listed (kcal/mol)
CC/C=C/c1cccc([Si](C)(C)C)c1,0.0
CC/C=C\c1cccc([Si](C)(C)C)c1,1.6

C8H18N2 (±0.5 kcal/mol)

isomer,ΔH relative to the lowest isomer listed (kcal/mol)
NC[C@H]1CCCC[C@@H]1CN,0.0
CC(C)[C@]1(N)CCCNC1,1.2
CCC1CCN(CN)CC1,4.5
CC(C)N1CCC(N)CC1,5.2
CN(CN)C1CCCCC1,8.7
CC(C)C1NCCCCN1,9.6
CN[C@H](C)[C@@H]1CCCNC1,11.2
C[C@H]1CNC[C@@H](N(C)C)C1,15.1
CN[C@H]1CCCCCCN1,16.5
CC(C)(C)[C@H]1CCN(N)C1,23.2
CC(C)C/N=C/CN(C)C,23.8
CCCN(C)/C=C/N(C)C,34.5

C6H9FOS (±0.19 kcal/mol)

isomer,ΔH relative to the lowest isomer listed (kcal/mol)
C=C[C@H](O/C=C\F)SC,0.0
C=C[C@H](O/C=C/F)SC,0.2

C12H14FO2P (±0.7 kcal/mol)

isomer,ΔH relative to the lowest isomer listed (kcal/mol)
CP(C)C(=O)CCC(=O)c1ccc(F)cc1,0.0
CP(C)CC(=O)C(=O)Cc1ccc(F)cc1,2.5
CP(C)COC(=O)/C=C/c1ccc(F)cc1,3.9

C5H9NO2 (±0.18 kcal/mol)

isomer,ΔH relative to the lowest isomer listed (kcal/mol)
CC/C=C/C[N+](=O)[O-],0.0
CC/C=C\C[N+](=O)[O-],1.1

C7H10F3N (±0.2 kcal/mol)

isomer,ΔH relative to the lowest isomer listed (kcal/mol)
C=CCC/C(=N\C)C(F)(F)F,0.0
C=CCC/C(=N/C)C(F)(F)F,1.2